Distorted molecules, calculated positions (nm) and forces (kJ/mol/nm, ±9). Atoms in the order of the SMILES, hydrogens last

N#CCNC(=S)NOc1ccccc1:

Energy above the relaxed shape: 728.9 kJ/mol

23
positions, forces
N 0.1914 0.0242 -0.4272 -626 2405 3059
C 0.1659 0.1016 -0.3394 -508 -507 -2247
C 0.1075 0.2134 -0.2441 2799 1202 -6920
N 0.0390 0.1535 -0.1506 -4810 564 6527
C -0.0305 0.2359 -0.0582 -843 -1750 1057
S -0.0273 0.4041 -0.0449 72 -2181 -275
N -0.1116 0.1532 0.0466 6961 -2129 -4534
O -0.1355 0.0117 -0.0082 -1239 5536 -382
C -0.0890 -0.0746 0.0790 6168 8796 6043
C 0.0112 -0.0514 0.1871 -3751 2635 -3283
C 0.0545 -0.1638 0.2498 6748 17912 7076
C 0.0334 -0.2766 0.2406 -7169 -19465 -5811
C -0.0745 -0.3112 0.1188 4250 8048 3395
C -0.1119 -0.1888 0.0462 -4118 -16437 -3847
H 0.1919 0.2628 -0.2083 1524 929 820
H 0.0540 0.2983 -0.3052 513 -1754 703
H 0.0052 0.0608 -0.1553 -273 -874 -151
H -0.1856 0.2026 0.0724 -4662 1944 874
H 0.0222 0.0572 0.2123 488 -1492 146
H 0.1221 -0.1343 0.3487 -1145 -465 -2343
H 0.0722 -0.3622 0.2981 -295 712 -327
H -0.0902 -0.4065 0.1042 -1265 -4355 -1385
H -0.1785 -0.2127 -0.0481 1179 725 1803

O=C(/C=C/[C@H](O)c1cccs1)Oc1ccccc1:

Energy above the relaxed shape: 78.7 kJ/mol

30
positions, forces
O 0.0577 0.1020 -0.1259 -773 5808 -3272
C 0.0726 -0.0007 -0.0808 612 -5888 4724
C 0.0670 -0.0342 0.0664 -479 3153 70
C 0.0420 0.0698 0.1506 221 -1050 -341
C 0.0344 0.0526 0.3000 -484 2774 -316
O 0.0684 -0.0742 0.3331 -18 -1948 1385
C -0.1024 0.0976 0.3515 -103 -1474 -930
C -0.1337 0.1868 0.4480 -1073 -298 -362
C -0.2730 0.1980 0.4720 -643 -901 -893
C -0.3463 0.1099 0.3894 1258 2049 2043
S -0.2472 0.0200 0.2917 1124 -440 -798
O 0.0975 -0.1186 -0.1401 288 -455 -3138
C 0.1048 -0.1154 -0.2866 -106 -42 1502
C 0.0128 -0.1944 -0.3551 490 554 1027
C 0.0193 -0.1967 -0.4916 1001 321 -224
C 0.1190 -0.1237 -0.5552 -419 115 -2374
C 0.2072 -0.0428 -0.4874 190 39 62
C 0.2020 -0.0388 -0.3503 -398 -239 1225
H 0.0851 -0.1314 0.0997 176 -1184 393
H 0.0255 0.1708 0.1124 60 -377 9
H 0.1051 0.1259 0.3459 -218 -237 -267
H 0.0400 -0.0885 0.4253 297 -59 -707
H -0.0593 0.2416 0.4953 1042 959 875
H -0.3166 0.2659 0.5437 -89 -76 -73
H -0.4508 0.1031 0.3886 -1120 -273 -124
H -0.0604 -0.2494 -0.3001 -282 -235 232
H -0.0458 -0.2582 -0.5472 -652 -459 -552
H 0.1224 -0.1230 -0.6675 -12 -144 1219
H 0.2804 0.0176 -0.5374 110 26 -312
H 0.2685 0.0222 -0.2909 -4 -15 -80

N#Cc1ccc(CC(=O)[C@H](O)CN)cc1:

Energy above the relaxed shape: 44.8 kJ/mol

27
positions, forces
N -0.0791 0.2730 -0.4507 -64 -197 293
C -0.0918 0.2104 -0.3535 254 1561 -2045
C -0.1046 0.1352 -0.2395 -43 -2964 2868
C -0.0854 -0.0074 -0.2450 -388 1217 874
C -0.0987 -0.0815 -0.1270 37 -1417 -735
C -0.1318 -0.0251 -0.0038 173 501 29
C -0.1375 -0.1111 0.1202 -1403 -255 -206
C -0.0015 -0.1700 0.1437 369 2068 1140
O 0.0281 -0.2811 0.1125 366 -1079 -366
C 0.1035 -0.0744 0.2152 -1044 -1429 295
O 0.0531 0.0522 0.2470 -308 -1082 870
C 0.2296 -0.0699 0.1357 1024 1867 -81
N 0.2111 0.0307 0.0261 -479 -799 1410
C -0.1500 0.1132 0.0030 741 -695 -2014
C -0.1338 0.1901 -0.1124 -341 283 -729
H -0.0636 -0.0543 -0.3392 73 -144 -125
H -0.0871 -0.1933 -0.1313 -19 1224 -16
H -0.1762 -0.0501 0.2039 488 -377 -285
H -0.2071 -0.1959 0.1030 369 441 93
H 0.1245 -0.1285 0.3073 -27 11 233
H 0.0818 0.1019 0.1731 423 1340 -1281
H 0.2545 -0.1693 0.1045 202 -531 -342
H 0.3123 -0.0305 0.2008 -717 -378 -576
H 0.1611 -0.0097 -0.0506 -144 -155 -476
H 0.2994 0.0627 -0.0047 772 299 -462
H -0.1675 0.1616 0.0932 -413 636 1429
H -0.1513 0.2967 -0.1099 99 56 205

CS(=O)(=O)C/C(O)=C\Cc1ccccc1:

Energy above the relaxed shape: 802.6 kJ/mol

29
positions, forces
C -0.1165 0.1084 0.1434 -1812 -2717 -4244
S 0.0228 0.1854 0.1875 830 10857 -7034
O 0.0456 0.1755 0.3199 808 -1343 7644
O 0.0231 0.3349 0.1336 -631 -5166 1497
C 0.1606 0.1197 0.1095 -6481 -3266 -5730
C 0.1642 -0.0150 0.1439 1549 -11079 -292
O 0.1954 -0.0525 0.2750 1350 -1527 -2862
C 0.1625 -0.1499 0.0581 589 4895 7379
C 0.1519 -0.1343 -0.0767 1526 1084 -8067
C 0.0114 -0.0936 -0.1325 8729 6886 -3382
C -0.0053 0.0340 -0.2212 -8965 -8845 4913
C -0.1400 0.0551 -0.2508 2450 1790 -539
C -0.2478 -0.0226 -0.2066 -518 -509 -1331
C -0.2190 -0.1375 -0.1377 142 1607 1127
C -0.0857 -0.1520 -0.0865 -9002 -9594 3312
H -0.2064 0.1560 0.1840 557 -216 436
H -0.0972 -0.0034 0.1693 -916 1726 -501
H -0.1301 0.1238 0.0197 512 -699 3141
H 0.2430 0.1630 0.1230 5965 4103 1714
H 0.1413 0.1173 -0.0050 159 483 1658
H 0.1521 0.0056 0.3282 -1640 2593 2792
H 0.1759 -0.2484 0.1124 -225 1616 -551
H 0.1852 -0.2275 -0.1335 -603 844 670
H 0.2328 -0.0539 -0.1316 -1823 -1664 1671
H 0.0738 0.0756 -0.2411 7351 4732 -2551
H -0.1476 0.1435 -0.3113 -999 252 -263
H -0.3487 -0.0036 -0.2492 808 -39 589
H -0.3002 -0.1975 -0.1031 -139 -569 84
H -0.0807 -0.2713 -0.0271 426 3765 -1281

O=N[C@H](S)C[SiH3]:

Energy above the relaxed shape: 220.8 kJ/mol

13
positions, forces
O 0.2791 0.0774 -0.1058 6308 -3459 -2955
N 0.1828 0.1186 -0.0666 -5826 4456 4145
C 0.0677 0.0229 -0.0449 3835 -2071 -9677
S -0.0487 0.1022 -0.1575 -1723 468 540
C 0.0094 0.0131 0.0735 -2172 1394 9779
Si -0.1444 -0.1062 0.1009 304 528 -2450
H 0.1129 -0.0753 -0.1011 -1298 1583 1614
H 0.0025 0.0904 -0.2761 860 -376 -871
H -0.0128 0.1233 0.1231 -14 -2194 -1521
H 0.0918 -0.0104 0.1497 -1012 -456 -658
H -0.0918 -0.2414 0.0388 -773 1170 532
H -0.2719 -0.0399 0.0230 1562 -1040 1001
H -0.1738 -0.1227 0.2411 -51 -2 521

CCCCc1ccco1:

Energy above the relaxed shape: 110.4 kJ/mol

21
positions, forces
C -0.0888 -0.2480 -0.2240 -1473 -1603 1552
C -0.1391 -0.1277 -0.1423 328 1167 -217
C -0.0220 -0.0619 -0.0638 -2051 -1971 2093
C -0.0720 0.0438 0.0378 584 2032 -5047
C 0.0379 0.1130 0.0988 81 450 4973
C 0.0608 0.1329 0.2371 1067 -469 -750
C 0.1869 0.2076 0.2489 -1525 -334 -2925
C 0.2171 0.2403 0.1174 566 -703 -96
O 0.1289 0.1761 0.0274 1357 1399 223
H -0.0114 -0.2148 -0.2847 1506 399 -1156
H -0.1682 -0.2895 -0.2910 564 223 633
H -0.0476 -0.3351 -0.1567 -833 1670 -1122
H -0.1862 -0.0445 -0.2094 593 -1585 1012
H -0.2112 -0.1592 -0.0657 -158 109 -424
H 0.0226 -0.1396 0.0006 -21 -98 -340
H 0.0559 -0.0315 -0.1263 977 1025 -960
H -0.1209 0.1230 -0.0286 296 -635 546
H -0.1501 0.0195 0.1000 -1155 -1184 1665
H 0.0089 0.0877 0.3232 120 270 -844
H 0.2479 0.2252 0.3335 137 393 570
H 0.3022 0.2914 0.0670 -962 -555 612